**Heats of reaction, calculated (isolated molecules, 298.15 K, ±3 kJ/mol)**

reaction,reaction enthalpy (kJ/mol),ΔG (kJ/mol)
COP(=O)(OC)OCCO + O (water) -> COP(=O)(O)OC + OCCO (ethylene glycol),21,12
COP(=O)(OC)OCCO + C (methane) -> CCO (ethanol) + COP(=O)(OC)OC (trimethyl phosphate),37,25
COP(=O)(OC)OCCO + ClCl (chlorine) -> COP(=O)(OCCl)OCCO + Cl (hydrogen chloride),-115,-110
COP(=O)(OC)OCCO + C (methane) -> CCOP(=O)(OC)OC + CO (methanol),35,22
COP(=O)(OC)OCCl + ClCl (chlorine) -> COP(=O)(OC)OC(Cl)Cl + Cl (hydrogen chloride),-111,-107
COP(=O)(OC)OCCl + ClCl (chlorine) -> COP(=O)(OCCl)OCCl + Cl (hydrogen chloride),-121,-116
COP(=O)(OC)OCCl + O (water) -> COP(=O)(O)OC + OCCl,-2,-9
COP(=O)(OC)OCCl + O (water) -> COP(=O)(OC)OCO + Cl (hydrogen chloride),-17,-12